## Geometry and vibrations, computed (gas phase, Å, at the energy minimum)

### N#Cc1ccnc2cc(/C=C/C[C@@]3(CCO)O[C@H]3CO)cnc12, C17H17N3O3

40
N#Cc1ccnc2cc(/C=C/C[C@@]3(CCO)O[C@H]3CO)cnc12 C17H17N3O3
N -0.3856 0.7437 7.3186
C 0.3998 0.9121 6.4853
C 1.4205 1.1292 5.5017
C 2.7160 1.3961 5.8785
C 3.6865 1.6048 4.8760
N 3.4399 1.5624 3.5855
C 2.1603 1.2965 3.2047
C 1.8535 1.2352 1.8280
C 0.5695 0.9569 1.4258
C 0.2381 0.8717 0.0018
C -0.9077 0.4120 -0.5143
C -1.1884 0.3279 -1.9819
C -1.4990 -1.0972 -2.3866
C -0.4011 -2.1045 -2.1593
C 0.8518 -1.7360 -2.9438
O 0.5727 -1.3934 -4.2982
O -2.8224 -1.5334 -2.0234
C -2.4979 -1.4111 -3.4116
C -3.1682 -0.3711 -4.2577
O -2.3764 -0.1463 -5.4131
C -0.4083 0.7639 2.4469
N -0.1676 0.8130 3.7326
C 1.1096 1.0714 4.1201
H 2.9884 1.4463 6.9220
H 4.7086 1.8149 5.1641
H 2.6511 1.4055 1.1169
H 1.0175 1.2074 -0.6758
H -1.6979 0.0476 0.1328
H -0.3374 0.7024 -2.5536
H -2.0480 0.9543 -2.2165
H -0.1476 -2.1625 -1.0983
H -0.7672 -3.0875 -2.4606
H 1.3200 -0.8516 -2.5153
H 1.5800 -2.5473 -2.8919
H 0.2908 -2.1855 -4.7603
H -2.3856 -2.3670 -3.9165
H -3.3373 0.5480 -3.6947
H -4.1345 -0.7295 -4.6075
H -1.4587 -0.0718 -5.1320
H -1.4378 0.5729 2.1714

Vibrational wavenumbers, cm⁻¹: 10, 18, 28, 49, 56, 65, 83, 100, 107, 137, 155, 167, 197, 200, 228, 245, 273, 310, 326, 346, 370, 384, 393, 414, 435, 438, 450, 458, 496, 524, 536, 552, 563, 596, 607, 631, 666, 704, 728, 766, 806, 824, 846, 858, 871, 876, 912, 931, 942, 963, 975, 983, 988, 999, 1014, 1045, 1050, 1071, 1090, 1094, 1106, 1124, 1133, 1160, 1185, 1208, 1224, 1231, 1262, 1265, 1278, 1289, 1298, 1318, 1336, 1337, 1349, 1365, 1384, 1392, 1399, 1415, 1417, 1437, 1440, 1473, 1488, 1490, 1516, 1525, 1531, 1536, 1605, 1624, 1648, 1706, 2288, 3039, 3048, 3049, 3056, 3086, 3102, 3106, 3112, 3118, 3136, 3158, 3177, 3178, 3191, 3217, 3788, 3838
Zero-point energy: 198.9 kcal/mol
Entropy at 298.15 K (vibrations below 60 cm^-1 counted as 60): 639.6 J/(mol K)
Rotational constants (GHz): 0.658, 0.089, 0.083

### O=C(N[C@@H]1CC[C@@H](C(F)(F)F)C1)c1oc([N+](=O)[O-])cc1C(F)F, C12H11F5N2O4

34
O=C(N[C@@H]1CC[C@@H](C(F)(F)F)C1)c1oc([N+](=O)[O-])cc1C(F)F C12H11F5N2O4
O 0.0233 1.0015 -1.8544
C 0.6116 0.3472 -1.0080
N 0.0412 -0.1488 0.1069
C -1.3572 0.0827 0.4004
C -1.6698 1.4326 1.0413
C -3.1001 1.2313 1.5346
C -3.1420 -0.2379 2.0169
C -4.4152 -0.9248 1.6035
F -4.5364 -0.9985 0.2693
F -4.4749 -2.1789 2.0696
F -5.4935 -0.2793 2.0626
C -1.8993 -0.9241 1.4118
C 2.0512 0.0371 -1.1700
O 2.6633 -0.6753 -0.1841
C 3.9407 -0.8158 -0.5775
N 4.8048 -1.5424 0.3064
O 4.3235 -1.9683 1.3441
O 5.9619 -1.6704 -0.0660
C 4.1898 -0.2302 -1.7722
C 2.9379 0.3345 -2.1620
C 2.6775 1.1057 -3.4105
F 3.3953 2.2599 -3.3808
F 3.1315 0.3925 -4.4747
H 0.6143 -0.6495 0.7656
H -1.9030 0.0073 -0.5409
H -0.9889 1.5938 1.8806
H -1.5625 2.2599 0.3442
H -3.3875 1.9258 2.3190
H -3.7950 1.3660 0.7056
H -3.1201 -0.2928 3.1038
H -1.1569 -1.0822 2.1962
H -2.1212 -1.8924 0.9682
H 5.1270 -0.2083 -2.2967
H 1.6288 1.3422 -3.5529

Vibrational wavenumbers, cm⁻¹: 12, 19, 23, 33, 47, 63, 66, 77, 97, 114, 145, 154, 176, 205, 231, 245, 255, 272, 320, 363, 366, 417, 434, 447, 453, 485, 501, 522, 570, 578, 589, 610, 645, 661, 679, 686, 752, 786, 790, 799, 828, 842, 878, 880, 918, 947, 956, 992, 997, 1030, 1063, 1094, 1106, 1108, 1128, 1140, 1150, 1170, 1204, 1213, 1218, 1225, 1257, 1287, 1298, 1306, 1311, 1317, 1338, 1350, 1363, 1395, 1398, 1407, 1417, 1428, 1457, 1495, 1501, 1517, 1551, 1584, 1611, 1675, 1735, 3041, 3049, 3071, 3078, 3097, 3123, 3128, 3136, 3169, 3290, 3621
Zero-point energy: 150.9 kcal/mol
Entropy at 298.15 K (vibrations below 60 cm^-1 counted as 60): 639.2 J/(mol K)
Rotational constants (GHz): 0.431, 0.100, 0.086

### O=C(N[C@@H]1CC[C@H](C(F)(F)F)C1)c1oc([N+](=O)[O-])cc1C(F)F, C12H11F5N2O4

34
O=C(N[C@@H]1CC[C@H](C(F)(F)F)C1)c1oc([N+](=O)[O-])cc1C(F)F C12H11F5N2O4
O -0.5113 1.3453 -1.9034
C -0.1230 0.3620 -1.2908
N 0.8868 0.3705 -0.4010
C 1.5275 1.6198 -0.0159
C 2.7363 1.3183 0.8613
C 2.1255 1.0041 2.2300
C 0.9117 1.9526 2.3353
C -0.2820 1.2700 2.9473
F -1.3192 2.1048 3.0725
F -0.0025 0.7960 4.1679
F -0.7067 0.2278 2.2124
C 0.6322 2.4618 0.9020
C -0.7618 -0.9571 -1.5051
O -0.2897 -2.0133 -0.7874
C -1.0388 -3.0660 -1.1558
N -0.7288 -4.3206 -0.5344
O -1.4245 -5.2675 -0.8717
O 0.1913 -4.3436 0.2670
C -1.9758 -2.7469 -2.0790
C -1.7908 -1.3502 -2.3085
C -2.5766 -0.5075 -3.2532
F -2.4228 -0.9904 -4.5151
F -3.8981 -0.6165 -2.9544
H 1.0702 -0.4687 0.1235
H 1.7755 2.1553 -0.9292
H 3.3495 2.2176 0.9226
H 3.3574 0.5152 0.4675
H 2.8274 1.1440 3.0475
H 1.7937 -0.0345 2.2725
H 1.1329 2.7873 2.9984
H -0.4148 2.3972 0.6160
H 0.9262 3.5069 0.8209
H -2.6905 -3.4112 -2.5283
H -2.2866 0.5373 -3.2317

Vibrational wavenumbers, cm⁻¹: 12, 16, 22, 44, 52, 64, 68, 89, 103, 121, 138, 165, 191, 219, 239, 248, 264, 273, 342, 358, 380, 410, 416, 446, 460, 479, 507, 520, 571, 579, 608, 615, 648, 661, 686, 750, 757, 781, 786, 798, 826, 855, 870, 878, 914, 942, 953, 983, 993, 1011, 1054, 1070, 1080, 1094, 1124, 1134, 1136, 1160, 1197, 1215, 1221, 1223, 1266, 1269, 1290, 1301, 1304, 1320, 1336, 1350, 1367, 1392, 1398, 1399, 1410, 1427, 1458, 1491, 1501, 1515, 1550, 1583, 1611, 1676, 1733, 3059, 3063, 3077, 3094, 3110, 3116, 3130, 3137, 3168, 3290, 3620
Zero-point energy: 151.0 kcal/mol
Entropy at 298.15 K (vibrations below 60 cm^-1 counted as 60): 631.5 J/(mol K)
Rotational constants (GHz): 0.338, 0.155, 0.132